## Electron affinities of radicals, computed (isolated molecules, 298.15 K, from a machine-learned potential, ±0.4 kcal/mol)

radical	anion	electron affinity (kcal/mol)
CCOC[O]	CCOC[O-]	51.3
[N-]=[N+]=CC(=O)[CH]C1CO1	[N-]=[N+]=CC(=O)[CH-]C1CO1	52.1